Calculated forces (kcal/mol/Å, ±0.2) and positions (Å), distorted molecules. Atoms in the order of the SMILES, hydrogens last

# CC(=O)OCC(=O)Br

Energy above the relaxed shape: 5.9 kcal/mol

atom Fx Fy Fz x y z
C1 -26.0 -66.9 124.0 -1.489 0.036 -1.818
C2 -5.1 7.8 -19.8 -0.227 -0.001 -0.961
O3 4.6 0.0 3.3 0.820 0.482 -1.294
O4 -7.0 0.7 -6.1 -0.391 -0.644 0.227
C5 0.4 0.8 -0.5 0.753 -0.635 1.053
C6 -0.4 0.4 -0.2 0.946 0.716 1.702
O7 0.5 -0.5 0.1 0.266 1.672 1.595
Br8 -0.2 0.0 -0.1 2.535 0.689 2.842
H9 13.8 39.7 -74.7 -1.344 0.496 -2.690
H10 6.1 21.6 -7.0 -1.830 -1.028 -1.903
H11 13.3 -3.4 -18.8 -2.272 0.508 -1.169
H12 -0.2 -0.2 0.0 0.589 -1.369 1.837
H13 0.2 0.1 -0.2 1.658 -0.879 0.501

# OOCCF

Energy above the relaxed shape: 121.9 kcal/mol

atom Fx Fy Fz x y z
O1 47.5 37.5 -0.6 0.792 0.715 1.656
O2 -99.0 -52.8 -29.5 -0.236 -0.096 1.351
C3 -27.4 307.1 264.2 -0.901 0.050 -0.262
C4 199.7 -187.1 -288.5 0.073 -0.165 -0.939
F5 26.0 39.6 -1.0 0.068 -1.714 -1.001
H6 10.2 5.4 -3.4 1.399 0.052 2.000
H7 -214.7 -120.0 42.6 -1.692 -0.291 0.002
H8 2.7 -55.7 -18.1 -1.037 1.255 -0.119
H9 70.6 22.7 41.8 1.002 0.209 -0.823
H10 -15.4 3.4 -7.4 -0.015 0.020 -2.014

# OCC/C=C/C=C/C=C\Br

Energy above the relaxed shape: 218.6 kcal/mol

atom Fx Fy Fz x y z
O1 -102.6 47.6 85.6 -3.882 -0.121 -0.323
C2 93.7 -186.2 176.2 -3.295 1.283 -0.419
C3 -80.2 -32.5 -67.0 -2.051 1.021 -1.160
C4 -687.4 -225.9 -147.5 -1.008 0.074 -0.625
C5 657.8 111.7 161.1 0.006 0.377 -0.381
C6 -48.0 189.3 -85.5 1.128 -0.673 0.248
C7 23.5 -139.9 93.2 2.363 -0.199 0.216
C8 -127.1 62.0 -95.5 3.246 -1.358 0.994
C9 235.6 -45.9 55.7 4.431 -1.078 1.227
Br10 -20.4 -17.5 0.1 5.422 0.600 1.056
H11 99.4 -2.8 -86.9 -4.819 -0.079 0.487
H12 -8.7 -16.2 -25.0 -3.011 1.616 0.655
H13 -111.7 114.4 -75.3 -3.913 1.951 -0.658
H14 68.6 15.0 21.5 -2.736 0.668 -2.104
H15 52.3 53.0 -34.4 -1.845 2.031 -1.122
H16 41.5 61.2 4.9 -1.558 -1.029 -0.530
H17 8.5 9.0 14.6 0.403 1.319 -0.730
H18 -22.3 -89.6 19.0 0.780 -1.602 0.242
H19 4.4 38.9 -9.0 2.835 0.714 0.096
H20 -3.9 -12.1 7.7 2.834 -2.337 0.974
H21 -73.0 66.4 -13.4 5.363 -1.988 1.517

# COC(=O)[C@@H]1C(=O)OC[C@H]1C(=O)O

Energy above the relaxed shape: 57.7 kcal/mol

atom Fx Fy Fz x y z
C1 152.1 -14.3 -74.4 1.265 2.471 2.285
O2 5.0 38.1 47.4 0.975 1.912 0.930
C3 -33.0 -126.0 120.0 0.266 0.852 0.981
O4 27.0 103.7 -122.7 0.030 0.071 2.070
C5 -5.1 -99.9 9.5 -0.194 0.459 -0.356
C6 -2.1 -46.7 -36.4 -1.528 0.959 -0.696
O7 -32.1 91.9 28.1 -1.958 2.005 -0.473
O8 19.9 -16.8 -4.3 -2.270 0.064 -1.394
C9 -5.1 -1.1 69.3 -1.527 -1.147 -1.593
C10 -52.4 35.8 87.3 -0.374 -1.124 -0.560
C11 -221.4 -85.0 -21.4 0.863 -1.885 -0.794
O12 228.1 83.1 -30.9 1.848 -1.448 -1.045
O13 8.3 2.7 18.6 0.472 -3.182 -1.077
H14 -20.7 -35.5 18.4 1.848 3.420 1.986
H15 -32.6 31.7 -16.5 1.970 1.720 2.812
H16 -87.0 14.3 47.9 0.445 2.700 2.784
H17 28.2 28.3 -34.5 0.541 0.675 -1.054
H18 -6.3 -14.6 -3.3 -2.209 -1.939 -1.379
H19 16.5 1.1 -67.7 -1.122 -1.225 -2.522
H20 6.4 17.3 -30.7 -0.768 -1.538 0.439
H21 6.1 -8.1 -3.9 1.274 -3.647 -1.314